Enthalpies of isomers of C7H17NS (calculated, gas phase, 298.15 K, from a machine-learned potential, ±1.7 kJ/mol):

| isomer | relative enthalpy (kJ/mol) |
| --- | --- |
| CCC[C@H](N)CCSC | 11 |
| CCC[C@H](CS)N(C)C | 57 |
| CSCNCC(C)(C)C | 19 |
| CC(C)CSCN(C)C | 50 |
| CC(C)(C)CSCCN | 0 |